## Computed electron affinities of radicals (isolated molecules, 298.15 K, from a machine-learned potential, ±3 kJ/mol)

| radical | anion | electron affinity (kJ/mol) |
| --- | --- | --- |
| [NH]c1cccc(C(=O)OCc2ccccc2)c1 | [NH-]c1cccc(C(=O)OCc2ccccc2)c1 | 188.5 |
| [O]C(=O)COC(=O)c1cccc(C(=O)O)c1 | O=C([O-])COC(=O)c1cccc(C(=O)O)c1 | 387.1 |
| O=C(O)[CH]OC(=O)c1cccc(C(=O)O)c1 | O=C(O)[CH-]OC(=O)c1cccc(C(=O)O)c1 | 208.4 |
| [O]C(=O)c1cccc(C(=O)OCC(=O)O)c1 | O=C(O)COC(=O)c1cccc(C(=O)[O-])c1 | 383.2 |